**Geometry (computed, gas phase, Å, at the energy minimum)**

41
C14H20ClN3O2S
C -0.66 2.39 -1.59
H -0.41 2.03 3.52
N -0.84 -3.12 0.48
N -1.25 1.43 1.72
H 0.56 -5.98 -0.80
C -0.85 1.41 0.33
H 1.99 -3.99 -1.14
H -1.06 3.25 -2.12
H 1.86 2.30 0.13
C 0.96 2.83 2.03
C -0.01 -2.15 -0.13
H 0.81 0.80 -2.01
H -0.14 1.34 -3.38
H 1.15 2.35 -2.75
C -0.21 2.73 -0.15
C 1.04 -4.08 -1.67
H -2.67 2.03 -0.74
H 0.95 -2.10 0.40
C -1.75 1.48 -0.93
O 1.25 0.13 0.42
C 1.13 3.02 0.49
H -0.92 -5.12 0.99
N 0.50 5.10 3.27
C -0.24 -4.45 0.48
H 1.93 2.52 2.42
H -1.74 -3.14 -0.01
Cl -1.31 4.09 0.37
H -1.98 0.53 -1.41
S 0.34 -2.43 -1.91
H 0.50 0.82 2.65
H -0.82 -5.13 -1.49
H -1.95 2.15 1.84
H 1.48 4.02 0.27
C 0.68 4.11 2.70
C 0.06 0.18 0.22
O -0.68 -0.90 -0.06
C 0.35 1.67 -2.47
C 0.09 -5.00 -0.91
H 0.67 -4.40 1.08
C -0.06 1.74 2.53
H 1.25 -4.46 -2.67

Structure: C[C@H]1C[C@]2(C(=O)O[C@H]3NCCCS3)NC[C@H](C#N)C[C@@]12Cl

41
C14H20ClN3O2S
H 2.34 -3.52 1.21
H 4.03 -2.19 2.45
H 3.26 1.26 1.97
C 2.18 -2.46 1.41
C 0.51 0.77 -0.48
H -2.46 -0.99 -2.49
H -0.75 0.39 1.69
H 2.65 -2.56 3.50
C -1.79 -1.02 0.62
H -2.68 2.49 -3.73
C 2.57 0.08 0.51
H -1.98 3.96 -3.05
C -1.66 -2.88 -0.96
Cl -3.60 0.86 -0.95
N -2.02 -3.97 -1.11
H -3.36 3.19 -2.26
N -1.46 0.38 0.98
C -1.22 -1.50 -0.74
S 2.67 -1.61 -0.10
C -0.98 1.08 -0.19
C 2.97 -1.99 2.62
H -0.13 -1.54 -0.67
H 3.00 0.71 -0.26
C -1.46 2.18 -1.97
C -2.43 3.00 -2.79
C 2.76 -0.51 2.87
H -1.41 -1.68 1.40
H 1.70 -0.33 3.09
H -0.75 -0.59 -2.66
H -0.32 3.25 -0.31
C -1.17 2.59 -0.50
O 1.16 0.46 0.66
H -2.06 2.97 -0.00
C -1.59 -0.61 -1.97
H -0.52 2.06 -2.51
H 1.11 -2.31 1.58
O 1.07 0.83 -1.55
C -1.85 0.78 -1.42
H -2.87 -1.13 0.60
H 3.33 -0.20 3.75
N 3.24 0.28 1.74

Structure: C[C@H]1C[C@@]2(C(=O)O[C@H]3NCCCS3)NC[C@@H](C#N)C[C@]12Cl

46
C15H24F3NOS2
O -0.99 -1.14 2.13
C -0.13 0.03 -0.72
H -4.08 2.50 -1.83
H 3.03 -3.26 2.19
H -3.55 0.43 -0.99
C -3.05 -0.73 -2.69
H -1.74 -1.39 -0.52
C 0.83 0.98 1.34
H 0.91 3.01 0.53
F 1.82 -0.46 -1.98
C 3.30 0.49 1.93
H -3.47 -1.63 -2.25
H -1.90 0.07 0.41
C -2.65 0.25 -1.58
F 0.38 -2.05 -1.76
C -1.63 -0.31 -0.57
H 4.10 1.13 2.30
H -0.11 -2.32 0.67
H 2.11 1.90 -0.12
H -1.60 1.50 -3.00
C 0.14 1.56 -0.92
H 0.79 -3.12 2.64
S 3.81 -1.13 2.54
S -1.35 2.58 -0.89
H -0.12 1.22 1.83
H 1.19 -1.54 3.27
N -3.46 2.31 -2.61
H 1.67 -0.62 0.24
C -2.28 1.62 -2.15
C 0.67 -0.34 0.58
C 1.94 1.02 2.40
H 0.61 1.73 -1.89
C 1.18 -2.14 2.36
H -1.25 -1.88 2.68
C 1.07 1.98 0.22
H 1.63 0.50 3.30
H -3.22 3.20 -3.03
C 0.50 -0.72 -1.88
H 2.67 -2.31 0.77
F -0.02 -0.38 -3.07
H 2.06 2.07 2.69
C 2.62 -2.31 1.86
H -2.20 -1.01 -3.30
H 3.38 0.51 0.84
H -3.80 -0.27 -3.33
C 0.17 -1.54 1.39

Structure: C[C@H]1C[C@]2(C(F)(F)F)[C@H]3[C@@H](CCSCC[C@H]3O)C[C@@H]2S[C@@H]1N

46
C15H24F3NOS2
C 0.77 -0.05 -3.35
C -0.30 0.48 3.58
C 0.17 -0.26 -0.85
H -1.36 -1.77 -3.76
F 2.43 -0.70 2.11
C 0.61 -0.12 0.65
H -1.25 -2.95 0.57
H -2.44 -1.38 -0.92
H -0.19 1.84 -3.70
H -0.97 3.50 2.03
H 2.11 -0.36 -1.77
S -2.03 0.47 -3.19
H -1.57 1.13 2.00
C -2.03 -1.34 -3.01
H 0.16 1.99 0.47
H -1.42 2.96 3.65
F 2.37 -1.69 0.21
S -0.39 -1.31 3.06
C -1.74 -1.86 -1.61
C 0.44 1.30 1.26
H 0.97 0.39 5.16
H 0.50 -2.94 0.64
H 1.73 0.52 3.74
H -0.44 0.64 -4.97
H 2.05 1.72 -1.07
C 1.18 0.19 -1.91
H 0.58 -1.11 -3.50
C -0.38 0.78 -3.89
H -1.99 -2.92 -1.61
H 0.28 3.19 3.25
O 1.44 1.59 -1.80
H -1.37 -0.61 1.04
H 1.64 0.19 -3.96
F 2.91 0.38 0.33
C -0.37 -2.33 0.42
H -0.69 0.40 -0.94
C 2.06 -0.55 0.83
H 0.38 -2.30 -1.63
N 0.92 0.84 4.26
C -0.68 2.85 2.86
H -1.11 0.60 4.29
H 1.40 1.67 1.65
C -0.42 -1.08 1.27
C -0.33 -1.73 -1.01
H -3.04 -1.65 -3.29
C -0.59 1.41 2.39

Structure: C[C@H]1C[C@]2(C(F)(F)F)[C@@H]3[C@H](CCSCC[C@H]3O)C[C@H]2S[C@H]1N